Reaction thermochemistry, computed (isolated molecules, 298.15 K, machine-learned potential, ±1 kcal/mol)

reaction: heat of reaction (kcal/mol), Gibbs energy of reaction (kcal/mol)
- CN(C)C1CCC2SCCCCC21S(N)(=O)=O + ClCl -> CN(C)C1CCC2SC(Cl)CCCC21S(N)(=O)=O + Cl: -26.3, -25.7
- CN(C)C1CCC2SCCCCC21S(N)(=O)=O + OO -> CN(C)C1CCC2S(=O)CCCCC12S(N)(=O)=O + O: -49.4, -48.7
- CN(C)C1CCC2SCCCCC21S(N)(=O)=O + ClCl -> CN(C)C1(Cl)CCC2SCCCCC21S(N)(=O)=O + Cl: -29.1, -27.8